# Calculated bond strengths (isolated molecules, 298.15 K, from a machine-learned potential, ±0.5 kcal/mol)

## CCCCC(C)Cl

| bond | radicals formed | bond dissociation enthalpy (kcal/mol) |
| --- | --- | --- |
| C-C | [CH3] + [CH2]CCC(C)Cl | 89.3 |
| C-C | [CH2]C + [CH2]CC(C)Cl | 88.7 |
| C-C | [CH2]CC + [CH2]C(C)Cl | 89.1 |
| C-C | [CH2]CCC + C[CH]Cl | 88.1 |
| C-C | CCCC[CH]Cl + [CH3] | 88.8 |
| C-Cl | C[CH]CCCC + [Cl] | 85.7 |
| C-H | [CH2]CCCC(C)Cl + [H] | 101.5 |
| C-H | C[CH]CCC(C)Cl + [H] | 98.8 |
| C-H | CC[CH]CC(C)Cl + [H] | 99.2 |
| C-H | CCC[CH]C(C)Cl + [H] | 98.0 |
| C-H | CCCC[C](C)Cl + [H] | 96.3 |
| C-H | [CH2]C(Cl)CCCC + [H] | 101.6 |

## CCCCC(C)F

| bond | radicals formed | bond dissociation enthalpy (kcal/mol) |
| --- | --- | --- |
| C-C | [CH3] + [CH2]CCC(C)F | 89.5 |
| C-C | [CH2]C + [CH2]CC(C)F | 88.6 |
| C-C | [CH2]CC + [CH2]C(C)F | 90.4 |
| C-C | [CH2]CCC + C[CH]F | 91.1 |
| C-C | CCCC[CH]F + [CH3] | 92.4 |
| C-F | C[CH]CCCC + [F] | 115.4 |
| C-H | [CH2]CCCC(C)F + [H] | 101.5 |
| C-H | C[CH]CCC(C)F + [H] | 98.7 |
| C-H | CC[CH]CC(C)F + [H] | 99.6 |
| C-H | CCC[CH]C(C)F + [H] | 99.9 |
| C-H | CCCC[C](C)F + [H] | 98.3 |
| C-H | [CH2]C(F)CCCC + [H] | 103.2 |

## CCCCC(C)N(C)C

| bond | radicals formed | bond dissociation enthalpy (kcal/mol) |
| --- | --- | --- |
| C-C | [CH3] + [CH2]CCC(C)N(C)C | 89.4 |
| C-C | [CH2]C + [CH2]CC(C)N(C)C | 88.2 |
| C-C | [CH2]CC + [CH2]C(C)N(C)C | 88.6 |
| C-C | [CH2]CCC + C[CH]N(C)C | 79.9 |
| C-C | CCCC[CH]N(C)C + [CH3] | 80.7 |
| C-N | C[CH]CCCC + C[N]C | 77.0 |
| C-N | CCCCC(C)[N]C + [CH3] | 76.3 |
| C-H | [CH2]CCCC(C)N(C)C + [H] | 101.4 |
| C-H | C[CH]CCC(C)N(C)C + [H] | 98.6 |
| C-H | CC[CH]CC(C)N(C)C + [H] | 98.7 |
| C-H | CCC[CH]C(C)N(C)C + [H] | 98.4 |
| C-H | CCCC[C](C)N(C)C + [H] | 92.1 |
| C-H | [CH2]C(CCCC)N(C)C + [H] | 101.5 |
| C-H | [CH2]N(C)C(C)CCCC + [H] | 90.9 |

## CCCCC(C)N=[N+]=[N-]

| bond | radicals formed | bond dissociation enthalpy (kcal/mol) |
| --- | --- | --- |
| C-C | [CH3] + [CH2]CCC(C)N=[N+]=[N-] | 89.7 |
| C-C | [CH2]C + [CH2]CC(C)N=[N+]=[N-] | 88.8 |
| C-C | [CH2]CC + [CH2]C(C)N=[N+]=[N-] | 90.5 |
| C-C | [CH2]CCC + C[CH]N=[N+]=[N-] | 81.1 |
| C-C | CCCC[CH]N=[N+]=[N-] + [CH3] | 82.5 |
| C-N | C[CH]CCCC + [N]=[N+]=[N-] | 73.5 |
| C-H | [CH2]CCCC(C)N=[N+]=[N-] + [H] | 101.5 |
| C-H | C[CH]CCC(C)N=[N+]=[N-] + [H] | 98.8 |
| C-H | CC[CH]CC(C)N=[N+]=[N-] + [H] | 99.4 |
| C-H | CCC[CH]C(C)N=[N+]=[N-] + [H] | 99.7 |
| C-H | CCCC[C](C)N=[N+]=[N-] + [H] | 90.1 |
| C-H | [CH2]C(CCCC)N=[N+]=[N-] + [H] | 103.2 |

## CCCCC(C)OC

| bond | radicals formed | bond dissociation enthalpy (kcal/mol) |
| --- | --- | --- |
| C-C | [CH3] + [CH2]CCC(C)OC | 89.3 |
| C-C | [CH2]C + [CH2]CC(C)OC | 88.4 |
| C-C | [CH2]CC + [CH2]C(C)OC | 90.1 |
| C-C | [CH2]CCC + C[CH]OC | 85.1 |
| C-C | CCCC[CH]OC + [CH3] | 86.1 |
| C-O | C[CH]CCCC + C[O] | 86.2 |
| C-O | CCCCC(C)[O] + [CH3] | 83.8 |
| C-H | [CH2]CCCC(C)OC + [H] | 101.4 |
| C-H | C[CH]CCC(C)OC + [H] | 98.8 |
| C-H | CC[CH]CC(C)OC + [H] | 99.0 |
| C-H | CCC[CH]C(C)OC + [H] | 99.1 |
| C-H | CCCC[C](C)OC + [H] | 95.2 |
| C-H | [CH2]C(CCCC)OC + [H] | 101.9 |
| C-H | [CH2]OC(C)CCCC + [H] | 95.1 |

## CCCCC(C)OC(C)=O

| bond | radicals formed | bond dissociation enthalpy (kcal/mol) |
| --- | --- | --- |
| C-C | [CH3] + [CH2]CCC(C)OC(C)=O | 89.5 |
| C-C | [CH2]C + [CH2]CC(C)OC(C)=O | 88.8 |
| C-C | [CH2]CC + [CH2]C(C)OC(C)=O | 90.3 |
| C-C | [CH2]CCC + C[CH]OC(C)=O | 89.0 |
| C-C | CCCC[CH]OC(C)=O + [CH3] | 90.0 |
| C-O | C[CH]CCCC + CC([O])=O | 90.6 |
| C-O | CCCCC(C)[O] + C[C]=O | 101.2 |
| C-C | CCCCC(C)O[C]=O + [CH3] | 93.5 |
| C-H | [CH2]CCCC(C)OC(C)=O + [H] | 101.5 |
| C-H | C[CH]CCC(C)OC(C)=O + [H] | 98.6 |
| C-H | CC[CH]CC(C)OC(C)=O + [H] | 99.4 |
| C-H | CCC[CH]C(C)OC(C)=O + [H] | 100.4 |
| C-H | CCCC[C](C)OC(C)=O + [H] | 99.2 |
| C-H | [CH2]C(CCCC)OC(C)=O + [H] | 102.9 |
| C-H | [CH2]C(=O)OC(C)CCCC + [H] | 98.5 |